# Vibrations, computed (isolated molecules, harmonic)

## N#Cc1ccc(N[C@H](O)C(=O)O)cc1, C9H8N2O3

Vibrational wavenumbers, cm⁻¹: 43, 62, 78, 94, 127, 164, 222, 265, 318, 328, 402, 415, 454, 476, 509, 529, 548, 557, 600, 647, 672, 718, 729, 734, 770, 838, 852, 862, 950, 968, 984, 1030, 1035, 1138, 1190, 1199, 1226, 1232, 1277, 1281, 1324, 1333, 1351, 1401, 1421, 1450, 1531, 1560, 1627, 1664, 1849, 2278, 3016, 3185, 3201, 3211, 3215, 3564, 3702, 3792
Zero-point energy: 432 kJ/mol
Entropy at 298.15 K (vibrations below 60 cm^-1 counted as 60): 464.1 J/(mol K)
Rotational constants (GHz): 2.412, 0.282, 0.260

## COC(S)(Cc1ccc(F)cc1)OC, C10H13FO2S

Vibrational wavenumbers, cm⁻¹: 33, 54, 72, 76, 114, 158, 176, 191, 209, 240, 281, 294, 320, 363, 372, 387, 423, 426, 439, 504, 542, 621, 647, 685, 732, 792, 830, 848, 854, 864, 884, 956, 978, 1016, 1036, 1046, 1089, 1115, 1123, 1174, 1179, 1182, 1187, 1219, 1224, 1240, 1255, 1265, 1320, 1340, 1358, 1449, 1468, 1476, 1479, 1493, 1508, 1518, 1529, 1553, 1643, 1659, 2707, 3033, 3046, 3054, 3105, 3116, 3121, 3150, 3155, 3185, 3202, 3216, 3217
Zero-point energy: 561 kJ/mol
Entropy at 298.15 K (vibrations below 60 cm^-1 counted as 60): 503.5 J/(mol K)
Rotational constants (GHz): 1.285, 0.319, 0.312

## O=[N+]([O-])[C@]12CCCCN[C@H]1NCCC2, C9H17N3O2

Vibrational wavenumbers, cm⁻¹: 67, 95, 134, 165, 193, 211, 272, 280, 306, 353, 369, 371, 402, 424, 466, 500, 519, 567, 585, 662, 714, 728, 765, 793, 828, 848, 876, 893, 899, 928, 958, 990, 997, 1008, 1041, 1081, 1097, 1119, 1139, 1154, 1158, 1181, 1194, 1224, 1227, 1247, 1284, 1290, 1302, 1334, 1350, 1372, 1380, 1382, 1387, 1393, 1400, 1406, 1409, 1433, 1472, 1479, 1491, 1492, 1497, 1498, 1506, 1510, 1526, 1600, 2957, 3011, 3022, 3031, 3036, 3045, 3058, 3064, 3080, 3081, 3091, 3094, 3105, 3108, 3115, 3537, 3543
Zero-point energy: 719 kJ/mol
Entropy at 298.15 K (vibrations below 60 cm^-1 counted as 60): 446.6 J/(mol K)
Rotational constants (GHz): 0.988, 0.691, 0.527

## O=[N+]([O-])[C@]12CCCCN[C@@H]1NCCC2, C9H17N3O2

Vibrational wavenumbers, cm⁻¹: 51, 106, 117, 154, 198, 211, 281, 295, 311, 343, 354, 376, 399, 410, 465, 513, 538, 558, 594, 631, 729, 742, 789, 812, 844, 859, 876, 890, 894, 915, 969, 984, 1010, 1014, 1049, 1087, 1101, 1129, 1152, 1160, 1170, 1171, 1216, 1223, 1247, 1250, 1275, 1300, 1314, 1337, 1345, 1370, 1374, 1383, 1384, 1390, 1394, 1399, 1408, 1418, 1467, 1476, 1489, 1494, 1497, 1498, 1509, 1511, 1533, 1598, 2905, 2928, 3020, 3028, 3032, 3036, 3045, 3060, 3066, 3076, 3090, 3092, 3094, 3108, 3117, 3549, 3582
Zero-point energy: 719 kJ/mol
Entropy at 298.15 K (vibrations below 60 cm^-1 counted as 60): 447.2 J/(mol K)
Rotational constants (GHz): 1.036, 0.656, 0.554

## CN[C@@H]1CC[C@H](C(=O)N[C@H]2NCC[C@@H]3OCC[C@H]23)CC1, C15H27N3O2

Vibrational wavenumbers, cm⁻¹: 8, 28, 37, 57, 61, 84, 91, 130, 169, 181, 191, 196, 220, 266, 282, 290, 308, 316, 363, 392, 410, 416, 437, 467, 488, 502, 509, 560, 620, 642, 711, 729, 747, 761, 782, 803, 831, 837, 842, 852, 885, 918, 928, 929, 935, 947, 953, 966, 991, 1000, 1035, 1054, 1057, 1068, 1083, 1091, 1098, 1104, 1109, 1129, 1132, 1141, 1150, 1153, 1180, 1186, 1204, 1215, 1222, 1226, 1230, 1256, 1269, 1274, 1288, 1308, 1316, 1325, 1328, 1338, 1358, 1363, 1363, 1370, 1377, 1386, 1389, 1394, 1396, 1397, 1408, 1422, 1440, 1460, 1472, 1479, 1487, 1489, 1489, 1499, 1500, 1507, 1511, 1511, 1529, 1537, 1544, 1736, 2923, 2963, 2974, 2988, 2997, 3020, 3023, 3028, 3036, 3044, 3047, 3050, 3061, 3062, 3074, 3078, 3087, 3091, 3094, 3098, 3103, 3110, 3125, 3126, 3510, 3522, 3628
Zero-point energy: 1114 kJ/mol
Entropy at 298.15 K (vibrations below 60 cm^-1 counted as 60): 594.7 J/(mol K)
Rotational constants (GHz): 0.893, 0.139, 0.132

## C=Cc1c(S(N)(=O)=O)ccc(Cl)c1NC, C9H11ClN2O2S

Vibrational wavenumbers, cm⁻¹: 58, 66, 85, 100, 124, 153, 168, 197, 203, 218, 234, 244, 289, 310, 349, 364, 395, 436, 456, 486, 508, 535, 563, 573, 624, 639, 665, 706, 787, 797, 836, 878, 890, 924, 965, 975, 1019, 1061, 1079, 1092, 1149, 1156, 1160, 1185, 1207, 1242, 1267, 1298, 1335, 1401, 1427, 1455, 1468, 1477, 1505, 1516, 1538, 1576, 1607, 1623, 1679, 3014, 3110, 3147, 3157, 3160, 3212, 3231, 3258, 3544, 3556, 3666
Zero-point energy: 517 kJ/mol
Entropy at 298.15 K (vibrations below 60 cm^-1 counted as 60): 515.5 J/(mol K)
Rotational constants (GHz): 0.858, 0.342, 0.263